# Proton affinities, computed (gas phase, 298.15 K, machine-learned potential, ±0.6 kcal/mol)

## NC(=O)COC(=O)c1cccc(C2CC2)c1

ion formed: atom; proton affinity (kcal/mol)
NC(=[OH+])COC(=O)c1cccc(C2CC2)c1: O; 215.1

## NC(=O)COC(=O)c1cccc(C=O)c1

NC(=[OH+])COC(=O)c1cccc(C=O)c1: O; 212.4
NC(=O)COC(=O)c1cccc(C=[OH+])c1: O; 199.6

## NC(=O)COC(=O)c1cccc(CO)c1

NC(=[OH+])COC(=O)c1cccc(CO)c1: O; 216.7
NC(=O)COC(=O)c1cccc(C[OH2+])c1: O; 199.8

## NC(=O)COC(=O)c1cccc(Cl)c1

NC(=[OH+])COC(=O)c1cccc(Cl)c1: O; 212.8
NC(=O)COC(=[OH+])c1cccc(Cl)c1: O; 201.8

## NC(=O)COC(=O)c1cccc(F)c1

NC(=[OH+])COC(=O)c1cccc(F)c1: O; 212.7

## NC(=O)COC(=O)c1cccc([N+](=O)[O-])c1

NC(=[OH+])COC(=O)c1cccc([N+](=O)[O-])c1: O; 209.4
NC(=O)COC(=[OH+])c1cccc([N+](=O)[O-])c1: O; 196.9

## NC(=O)COC(=O)c1ccccc1

NC(=[OH+])COC(=O)c1ccccc1: O; 214.9

## NC(=O)c1cccc(C(=O)OCBr)c1

NC(=[OH+])c1cccc(C(=O)OCBr)c1: O; 209.5
NC(=O)c1cccc(C(=[OH+])OCBr)c1: O; 196.7

## NC(=O)c1cccc(C(=O)OCC(F)(F)F)c1

NC(=[OH+])c1cccc(C(=O)OCC(F)(F)F)c1: O; 208.7
NC(=O)c1cccc(C(=[OH+])OCC(F)(F)F)c1: O; 194.5

## NC(=O)c1cccc(C(=O)OCF)c1

NC(=[OH+])c1cccc(C(=O)OCF)c1: O; 209.5
NC(=O)c1cccc(C(=[OH+])OCF)c1: O; 195.8

## NC(=O)c1cccc(C(=O)OCO)c1

NC(=[OH+])c1cccc(C(=O)OCO)c1: O; 210.3
NC(=O)c1cccc(C(=[OH+])OCO)c1: O; 201.3
NC(=O)c1cccc(C(=O)[OH+]CO)c1: O; 179.5

## NC(=O)c1cccc(C(=O)OC[N+](=O)[O-])c1

NC(=[OH+])c1cccc(C(=O)OC[N+](=O)[O-])c1: O; 207.9
NC(=O)c1cccc(C(=[OH+])OC[N+](=O)[O-])c1: O; 192.3